Reaction enthalpies from bond strengths (computed, isolated molecules, 298.15 K, bond dissociation enthalpies in kJ/mol, ±2 kJ/mol)

CC(=O)OCOC(=O)C(N)F + hydrogen fluoride (F) → NF + CC(=O)OCOC(=O)CF; broken N-C in CC(=O)OCOC(=O)C(N)F 373.6, F-H in hydrogen fluoride (F) 570.3; formed N-F in NF 291.8, C-H in CC(=O)OCOC(=O)CF 394.9; ΔH 943.9 - 686.7 = 257.2 kJ/mol